Calculated conformers (gas phase, atoms numbered as in the SMILES, hydrogens last, ±0.1 kcal/mol)

Oc1cccc(/C=C/CBr)c1

| conformer | shape | energy above the lowest (kcal/mol) |
| --- | --- | --- |
| 1 | H12-O1-C2-C3 179°; C5-C6-C7-C8 165°; C7-C8-C9-Br10 -114° | 0.00 |
| 2 | H12-O1-C2-C3 0°; C5-C6-C7-C8 12°; C7-C8-C9-Br10 114° | 0.07 |
| 3 | H12-O1-C2-C3 0°; C5-C6-C7-C8 172°; C7-C8-C9-Br10 114° | 0.08 |

Oc1cccc(/C=C\CBr)c1

| conformer | shape | energy above the lowest (kcal/mol) |
| --- | --- | --- |
| 1 | H12-O1-C2-C3 -180°; C5-C6-C7-C8 141°; C7-C8-C9-Br10 104° | 0.00 |
| 2 | H12-O1-C2-C3 1°; C5-C6-C7-C8 -40°; C7-C8-C9-Br10 106° | 0.53 |
| 3 | H12-O1-C2-C3 -179°; C5-C6-C7-C8 -41°; C7-C8-C9-Br10 106° | 0.59 |

C[C@@H](C[SiH3])OC(=O)Cc1cccs1

| conformer | shape | energy above the lowest (kcal/mol) |
| --- | --- | --- |
| 1 | C1-C2-C3-Si4 173°; C1-C2-O5-C6 84°; C2-O5-C6-O7 -3°; O5-C6-C8-C9 -55°; C6-C8-C9-C10 113° | 0.00 |
| 2 | C1-C2-C3-Si4 170°; C1-C2-O5-C6 80°; C2-O5-C6-O7 4°; O5-C6-C8-C9 79°; C6-C8-C9-C10 97° | 0.43 |
| 3 | C1-C2-C3-Si4 171°; C1-C2-O5-C6 80°; C2-O5-C6-O7 5°; O5-C6-C8-C9 77°; C6-C8-C9-C10 91° | 0.48 |
| 4 | C1-C2-C3-Si4 -65°; C1-C2-O5-C6 79°; C2-O5-C6-O7 5°; O5-C6-C8-C9 78°; C6-C8-C9-C10 105° | 0.68 |
| 5 | C1-C2-C3-Si4 -64°; C1-C2-O5-C6 79°; C2-O5-C6-O7 6°; O5-C6-C8-C9 72°; C6-C8-C9-C10 -103° | 0.95 |